Relaxed molecules: calculated positions (Å); atoms in the order of the SMILES, hydrogens last

CC(=O)/C(=C/c1ccc([N+](=O)[O-])cc1)C1CC1

C4=C5 E: C2 and C6 on opposite sides

atom  x (Å)   y (Å)   z (Å)
C1    -0.766  -3.233  2.591
C2    -1.479  -2.167  1.798
O3    -2.688  -2.069  1.829
C4    -0.632  -1.219  0.988
C5    -1.239  -0.090  0.577
C6    -0.663  1.049   -0.141
C7    0.661   1.471   0.038
C8    1.156   2.569   -0.648
C9    0.315   3.240   -1.524
N10   0.838   4.396   -2.261
O11   0.081   4.962   -3.036
O12   1.997   4.722   -2.055
C13   -1.005  2.864   -1.716
C14   -1.489  1.774   -1.008
C15   0.774   -1.614  0.702
C16   1.341   -1.475  -0.682
C17   1.016   -2.838  -0.147
H18   -1.467  -3.679  3.291
H19   0.088   -2.817  3.124
H20   -0.384  -4.001  1.919
H21   -2.298  -0.022  0.801
H22   1.299   0.947   0.733
H23   2.169   2.911   -0.515
H24   -1.626  3.421   -2.399
H25   -2.520  1.471   -1.132
H26   1.477   -1.478  1.515
H27   0.690   -1.075  -1.444
H28   2.379   -1.195  -0.775
H29   0.145   -3.330  -0.555
H30   1.827   -3.494  0.130

FC(F)[C@H]1C=C1Oc1ccccc1

atom  x (Å)   y (Å)   z (Å)
F1    3.277   2.311   1.843
C2    3.428   1.197   1.076
F3    4.739   1.156   0.712
C4    2.554   1.274   -0.136
C5    2.082   -0.023  -0.794
C6    1.215   0.661   -0.119
O7    0.006   0.930   0.349
C8    -1.043  0.071   0.051
C9    -2.284  0.498   0.504
C10   -3.400  -0.289  0.263
C11   -3.277  -1.493  -0.425
C12   -2.027  -1.904  -0.867
C13   -0.894  -1.125  -0.634
H14   3.217   0.323   1.694
H15   2.748   2.157   -0.742
H16   2.379   -0.824  -1.440
H17   -2.355  1.436   1.036
H18   -4.368  0.042   0.612
H19   -4.146  -2.105  -0.612
H20   -1.921  -2.839  -1.399
H21   0.073   -1.454  -0.975